**Bonds broken and formed, computed (gas phase, 298.15 K, bond dissociation enthalpies in kJ/mol, from a machine-learned potential, ±2 kJ/mol)**

O=C(CCO)C1CO1 + CCl (chloromethane) -> CO (methanol) + O=C(CCCl)C1CO1; broken O-C in O=C(CCO)C1CO1 402, C-Cl in CCl (chloromethane) 350; formed O-C in CO (methanol) 384, C-Cl in O=C(CCCl)C1CO1 352; ΔH 752 - 736 = 16 kJ/mol